Reaction energies, calculated (gas phase, 298.15 K, ±0.7 kcal/mol):

reaction: ΔH (kcal/mol); Gibbs energy of reaction (kcal/mol); log10 K
CC(C)c1ncc(C#N)cn1 + water (O) -> CC(C)c1ncc(C(N)=O)cn1: -18.6; -7.3; 5.4
C=CC=COCC(=C)C(C)(C)C + chlorine (ClCl) -> C=CC=COC(Cl)C(=C)C(C)(C)C + hydrogen chloride (Cl): -30.2; -29.4; 21.6
COC1CCCC(C)N1 + chlorine (ClCl) -> COC1CC(Cl)CC(C)N1 + hydrogen chloride (Cl): -32.2; -31.7; 23.2
NC(=O)C1CCSC1 + water (O) -> ammonia (N) + O=C(O)C1CCSC1: 1.7; 1.4; -1.0
CC(CBr)CCc1ccccc1 + methane (C) -> bromoethane (CCBr) + CCCCc1ccccc1: 4.7; 1.5; -1.1
c1nc2c(o1)CCN2 + chlorine (ClCl) -> ClC1CNc2ncoc21 + hydrogen chloride (Cl): -29.9; -29.4; 21.6
COC(=O)N1CCC(F)C1 + water (O) -> methanol (CO) + O=C(O)N1CCC(F)C1: 4.2; 3.0; -2.2
O=S(=O)(O)OCc1ccc(F)cc1 + chlorine (ClCl) -> O=S(=O)(O)OCc1ccc(F)cc1Cl + hydrogen chloride (Cl): -28.1; -27.4; 20.1